# Computed geometry (gas phase, Å, at the energy minimum)

## CC(=O)N[C@H](C)CC1CC1, C8H15NO

Rotational constants (GHz): 2.201, 0.730, 0.610

25
CC(=O)N[C@H](C)CC1CC1 C8H15NO
C -1.1980 -1.4002 -1.0863
H -0.2257 2.5446 -1.5334
H -2.0259 -3.4432 -1.3867
C -0.1349 -2.3018 -1.6499
H 0.8368 0.3668 -0.9655
H 1.8257 1.1535 3.5456
N 0.5281 1.4288 0.7618
C -1.2730 -2.8820 -0.8552
C -0.8239 -0.4958 0.0565
H 1.4844 2.7005 2.7491
H -0.2107 -1.0587 0.7626
C 1.6014 0.9571 1.4446
H -1.0555 -3.2388 0.1408
H -1.9106 -1.0025 -1.7967
H -0.1191 -2.4788 -2.7142
C 2.0137 1.7543 2.6579
C -0.0169 0.7237 -0.3882
H 3.0828 1.9400 2.6016
H -1.2186 1.2064 -2.1110
H -1.7169 -0.1582 0.5917
C -0.8326 1.6964 -1.2200
O 2.1975 -0.0516 1.1025
H -1.6850 2.0704 -0.6483
H 0.0415 2.2323 1.1157
H 0.8352 -2.2633 -1.1750

## OCc1ccc(Br)cc1Cl, C7H6BrClO

Rotational constants (GHz): 1.830, 0.377, 0.320

16
OCc1ccc(Br)cc1Cl C7H6BrClO
H -1.1160 2.6083 1.1626
C -1.3865 0.5351 1.6403
Cl 0.3150 -2.6637 0.0159
H 0.5355 2.1359 -0.6182
Br -2.6518 0.8789 2.9953
C 1.4818 -0.2623 -1.4611
C -1.0375 -0.7795 1.3643
O 0.8883 -0.8202 -2.6214
H -1.4748 -1.6010 1.9104
H 2.2739 -0.9118 -1.0808
C 0.0990 1.3180 -0.0606
C -0.8287 1.5926 0.9370
C -0.1074 -1.0141 0.3619
C 0.4833 0.0153 -0.3700
H 1.9352 0.6744 -1.7769
H 0.5907 -1.7059 -2.3987

## COCC[P@H]P(C)C, C5H14OP2

Rotational constants (GHz): 2.150, 0.882, 0.689

22
COCC[P@H]P(C)C C5H14OP2
C -1.0265 1.6716 -0.4824
H -0.2633 2.3274 -0.0638
H 2.4189 -1.9227 0.5767
P -0.2603 0.3418 -1.5325
C -1.7339 -0.3658 2.4600
H -2.3135 1.8593 1.2420
H 0.8034 -1.4125 1.0926
H 1.0076 -2.2791 -0.4442
H -1.0281 -0.9776 3.0149
C 2.5804 -0.5175 -2.1015
C 1.4539 -1.5500 0.2324
H 2.7619 0.3174 -2.7763
O -1.0225 0.2624 1.4188
H 3.5443 -0.9322 -1.8064
H -2.6742 0.4641 0.2057
H -2.1764 0.3725 3.1352
H 0.2645 1.2142 -2.5162
H -1.6719 2.2653 -1.1320
H -2.5302 -1.0029 2.0639
C -1.8631 1.0727 0.6248
P 1.7139 0.0794 -0.5840
H 2.0149 -1.2878 -2.6277

## C#CN[C@H](C)C(=O)O, C5H7NO2

Rotational constants (GHz): 4.514, 1.235, 1.029

15
C#CN[C@H](C)C(=O)O C5H7NO2
H -0.8133 -0.2497 2.0923
H -2.7568 1.1717 -2.9658
C -0.6452 0.4174 1.2511
H -0.0633 1.2763 1.5802
O 1.4393 -1.4596 1.6788
C -1.8791 0.9761 -2.4043
H -0.4813 -1.2139 -0.1313
H -1.6053 0.7715 0.8817
C -0.8642 0.7681 -1.7857
C 1.4586 -0.7702 0.5269
O 2.4611 -0.5812 -0.1110
H 1.0887 0.3852 -1.5450
N 0.2350 0.5584 -1.0349
H 2.3474 -1.7444 1.8418
C 0.0784 -0.3058 0.1251